Distorted molecules, calculated positions (Å), relaxed positions (Å), forces (eV/Å, ±0.009) and work on the way back, half of force times distance (eV). Atoms in the order of the SMILES, hydrogens last

## O=C(Cc1cccs1)SCc1ccncc1

Positions:
O1 -1.17 1.60 -1.68
C2 -1.79 1.22 -0.72
C3 -1.93 2.02 0.56
C4 -0.82 1.57 1.47
C5 0.51 1.44 1.16
C6 1.27 0.92 2.24
C7 0.51 0.66 3.34
S8 -1.13 1.05 3.08
S9 -2.42 -0.21 -0.63
C10 -1.50 -1.20 -1.90
C11 -0.07 -1.31 -1.47
C12 0.29 -2.09 -0.37
C13 1.62 -2.11 0.04
N14 2.59 -1.42 -0.56
C15 2.24 -0.68 -1.62
C16 0.94 -0.59 -2.10
H17 -1.85 3.07 0.31
H18 -2.90 1.83 1.02
H19 0.91 1.68 0.19
H20 2.33 0.73 2.19
H21 0.83 0.28 4.30
H22 -1.60 -0.62 -2.82
H23 -1.95 -2.18 -2.05
H24 -0.45 -2.65 0.18
H25 1.91 -2.71 0.89
H26 3.03 -0.13 -2.10
H27 0.71 0.04 -2.94

Relaxed positions:
O1 -1.17 1.60 -1.68
C2 -1.79 1.22 -0.72
C3 -1.93 2.02 0.56
C4 -0.82 1.57 1.47
C5 0.51 1.44 1.16
C6 1.27 0.92 2.24
C7 0.51 0.66 3.34
S8 -1.13 1.05 3.08
S9 -2.51 -0.41 -0.62
C10 -1.50 -1.20 -1.90
C11 -0.07 -1.31 -1.47
C12 0.29 -2.09 -0.37
C13 1.62 -2.11 0.04
N14 2.59 -1.42 -0.56
C15 2.24 -0.68 -1.62
C16 0.94 -0.59 -2.10
H17 -1.85 3.07 0.31
H18 -2.90 1.83 1.02
H19 0.91 1.68 0.19
H20 2.33 0.73 2.19
H21 0.83 0.28 4.30
H22 -1.60 -0.62 -2.82
H23 -1.95 -2.18 -2.05
H24 -0.45 -2.65 0.18
H25 1.91 -2.71 0.89
H26 3.03 -0.13 -2.10
H27 0.71 0.04 -2.94

Forces:
O1 1.10 1.13 -1.08
C2 2.03 4.60 -0.13
C3 0.06 0.33 0.19
C4 -0.03 0.06 0.00
C5 0.01 0.01 -0.02
C6 -0.02 -0.03 0.03
C7 0.02 -0.01 0.01
S8 0.02 0.00 0.01
S9 -3.08 -7.15 0.69
C10 0.14 0.89 -0.01
C11 0.00 0.00 -0.04
C12 -0.04 -0.01 -0.01
C13 0.03 0.00 0.03
N14 -0.02 0.00 -0.03
C15 0.01 -0.01 0.02
C16 0.01 0.03 -0.01
H17 -0.02 -0.02 0.00
H18 0.00 0.04 0.05
H19 -0.01 0.01 0.00
H20 0.00 0.00 0.00
H21 0.00 0.00 0.00
H22 0.12 -0.11 -0.09
H23 -0.30 0.21 0.39
H24 0.00 -0.01 0.00
H25 0.00 0.00 0.00
H26 -0.01 0.00 0.00
H27 -0.01 0.00 0.00

Work:
O1 0.00
C2 0.00
C3 0.00
C4 0.00
C5 0.00
C6 0.00
C7 0.00
S8 0.00
S9 0.86
C10 0.00
C11 0.00
C12 0.00
C13 0.00
N14 0.00
C15 0.00
C16 0.00
H17 0.00
H18 0.00
H19 0.00
H20 0.00
H21 0.00
H22 0.00
H23 0.00
H24 0.00
H25 0.00
H26 0.00
H27 0.00

Sum of the work: 0.86 eV. Energy above the relaxed shape: 0.70 eV

## FC(F)(F)/C=C/OCBr

Positions:
F1 -0.92 -2.52 -1.26
C2 -0.85 -1.26 -1.39
F3 -2.10 -0.98 -1.51
F4 -0.48 -0.94 -2.58
C5 -0.14 -0.46 -0.36
C6 -0.75 0.46 0.30
O7 -0.18 1.21 1.29
C8 1.14 1.06 1.47
Br9 2.48 1.84 0.29
H10 0.82 -0.48 -0.46
H11 -1.74 0.71 0.16
H12 1.50 -0.08 1.67
H13 1.36 1.67 2.58

Relaxed positions:
F1 -0.82 -2.51 -1.25
C2 -0.90 -1.19 -1.48
F3 -2.20 -0.88 -1.50
F4 -0.43 -0.99 -2.71
C5 -0.13 -0.42 -0.47
C6 -0.74 0.47 0.31
O7 -0.18 1.23 1.28
C8 1.15 1.00 1.59
Br9 2.39 1.77 0.28
H10 0.93 -0.63 -0.44
H11 -1.80 0.68 0.22
H12 1.38 -0.06 1.64
H13 1.35 1.52 2.52

Forces:
F1 2.22 -3.96 0.97
C2 -1.21 1.83 0.56
F3 -5.23 2.35 1.52
F4 3.59 0.28 -3.45
C5 -3.36 -1.96 -1.66
C6 0.06 1.39 1.99
O7 -0.69 0.54 -1.33
C8 3.02 -0.91 5.84
Br9 -0.51 -0.02 -0.42
H10 5.71 -0.57 0.06
H11 -1.95 0.24 0.06
H12 -1.06 2.63 -0.80
H13 -0.61 -1.84 -3.33

Work:
F1 0.10
C2 0.07
F3 0.39
F4 0.31
C5 0.04
C6 0.02
O7 0.01
C8 0.39
Br9 0.03
H10 0.36
H11 0.06
H12 0.10
H13 0.24

Sum of the work: 2.10 eV. Energy above the relaxed shape: 2.23 eV

## CC(C)CC(=O)OC(=O)CCN

Positions:
C1 0.51 -2.63 -0.71
C2 -0.16 -1.55 0.25
C3 -0.52 -2.33 1.68
C4 -1.62 -1.25 -0.24
C5 -1.50 -0.60 -1.45
O6 -2.17 -0.85 -2.51
O7 -0.48 0.49 -1.87
C8 -0.40 1.42 -0.74
O9 -1.25 1.70 -0.08
C10 1.02 2.13 -0.91
C11 1.31 3.21 0.01
N12 1.41 2.56 1.37
H13 -0.12 -3.37 -0.82
H14 0.72 -1.95 -1.50
H15 1.38 -2.88 0.00
H16 0.55 -0.79 0.47
H17 -1.15 -3.15 1.54
H18 0.52 -2.51 2.02
H19 -0.79 -1.76 2.37
H20 -2.31 -2.12 -0.42
H21 -2.20 -0.45 0.62
H22 1.96 1.35 -1.12
H23 0.92 2.62 -1.95
H24 0.39 3.95 0.09
H25 2.01 3.62 -0.06
H26 0.58 2.08 1.76
H27 1.83 3.06 1.98

Relaxed positions:
C1 0.51 -2.55 -0.61
C2 -0.25 -1.62 0.33
C3 -0.49 -2.29 1.68
C4 -1.59 -1.21 -0.27
C5 -1.48 -0.54 -1.61
O6 -2.08 -0.83 -2.60
O7 -0.49 0.45 -1.73
C8 -0.35 1.42 -0.79
O9 -1.17 1.65 0.06
C10 0.94 2.16 -0.98
C11 1.20 3.15 0.14
N12 1.37 2.43 1.40
H13 -0.06 -3.45 -0.80
H14 0.72 -2.07 -1.56
H15 1.47 -2.84 -0.17
H16 0.35 -0.72 0.51
H17 -1.10 -3.19 1.56
H18 0.45 -2.58 2.14
H19 -1.01 -1.62 2.37
H20 -2.22 -2.08 -0.43
H21 -2.11 -0.53 0.40
H22 1.74 1.43 -1.04
H23 0.88 2.66 -1.95
H24 0.40 3.89 0.17
H25 2.13 3.68 -0.08
H26 0.46 2.15 1.75
H27 1.78 3.04 2.10

Forces:
C1 3.50 5.66 4.55
C2 -3.89 -4.90 2.55
C3 6.47 -1.96 -6.84
C4 -0.27 1.77 4.70
C5 -2.53 2.98 -11.00
O6 2.39 0.22 4.70
O7 -1.73 -1.38 4.38
C8 8.92 -1.39 -7.42
O9 -6.21 1.74 5.35
C10 0.53 -2.02 -4.19
C11 -20.17 -9.56 6.48
N12 -3.30 -4.38 -4.81
H13 -2.92 -3.83 -1.13
H14 0.82 -0.73 -1.48
H15 -0.79 -0.16 -2.02
H16 0.16 1.37 -0.07
H17 -0.73 -1.52 -0.28
H18 -0.57 -1.21 -0.05
H19 -3.37 5.58 5.77
H20 1.10 0.71 0.52
H21 1.68 -2.33 -2.57
H22 -2.64 1.79 1.03
H23 -0.05 -0.86 1.14
H24 1.76 -1.23 -0.75
H25 17.99 10.65 -2.66
H26 0.77 0.95 -0.77
H27 3.08 4.02 4.88

Work:
C1 0.45
C2 0.45
C3 0.06
C4 -0.04
C5 0.94
O6 -0.10
O7 0.34
C8 0.41
O9 0.08
C10 0.10
C11 1.82
N12 0.28
H13 0.05
H14 0.09
H15 0.13
H16 0.03
H17 0.01
H18 0.06
H19 0.76
H20 0.06
H21 0.45
H22 0.40
H23 -0.02
H24 0.02
H25 1.43
H26 -0.01
H27 0.18

Sum of the work: 8.43 eV. Energy above the relaxed shape: 7.97 eV

## CCSCC(F)(F)F

Positions:
C1 -1.88 -0.12 -1.80
C2 -0.78 0.32 -0.85
S3 -0.57 -0.94 0.42
C4 0.52 -0.15 1.67
C5 1.99 -0.14 1.18
F6 2.72 0.53 2.08
F7 2.46 -1.38 1.12
F8 2.22 0.43 -0.01
H9 -2.04 0.63 -2.57
H10 -2.82 -0.26 -1.27
H11 -1.62 -1.06 -2.29
H12 -1.05 1.26 -0.37
H13 0.15 0.46 -1.39
H14 0.44 -0.58 2.53
H15 0.24 0.95 1.66

Relaxed positions:
C1 -1.88 -0.12 -1.80
C2 -0.78 0.32 -0.85
S3 -0.57 -0.94 0.42
C4 0.53 -0.09 1.56
C5 1.99 -0.14 1.18
F6 2.72 0.53 2.08
F7 2.46 -1.38 1.12
F8 2.22 0.43 -0.01
H9 -2.04 0.63 -2.57
H10 -2.82 -0.26 -1.27
H11 -1.62 -1.06 -2.29
H12 -1.05 1.26 -0.37
H13 0.15 0.46 -1.39
H14 0.44 -0.58 2.53
H15 0.24 0.95 1.66

Forces:
C1 -0.01 -0.10 0.06
C2 0.18 0.23 0.20
S3 0.05 -0.35 0.59
C4 0.78 4.85 -8.15
C5 -0.55 -0.51 1.00
F6 0.20 0.12 -0.03
F7 0.19 -0.09 -0.13
F8 -0.51 -0.09 0.36
H9 0.03 0.01 0.00
H10 0.00 0.00 0.00
H11 0.00 0.01 0.01
H12 0.00 0.01 -0.02
H13 -0.01 0.01 -0.01
H14 -0.50 -2.78 5.58
H15 0.14 -1.33 0.54

Work:
C1 0.00
C2 0.00
S3 0.00
C4 0.60
C5 0.00
F6 0.00
F7 0.00
F8 0.00
H9 0.00
H10 0.00
H11 0.00
H12 0.00
H13 0.00
H14 0.00
H15 0.00

Sum of the work: 0.60 eV. Energy above the relaxed shape: 0.56 eV